Deprotonation enthalpy by substituent (calculated, isolated molecules, 298.15 K, from a machine-learned potential, ±0.018 eV)

substituent: molecule | product | deprotonation enthalpy (eV)
cyano: CC(N)(O)CC#N | CC(N)([O-])CC#N | 15.528
hydroxy: CC(N)(O)CO | CC(N)([O-])CO | 15.600
4-pyridyl: CC(N)(O)Cc1ccncc1 | CC(N)([O-])Cc1ccncc1 | 15.627
phenyl: CC(N)(O)Cc1ccccc1 | CC(N)([O-])Cc1ccccc1 | 15.877
ethynyl: C#CCC(C)(N)O | C#CCC(C)(N)[O-] | 15.937
methyl: CCC(C)(N)O | CCC(C)(N)[O-] | 16.044
H: CC(C)(N)O | CC(C)(N)[O-] | 16.115